# Conformers (computed, gas phase, atoms numbered as in the SMILES, hydrogens last, from a machine-learned potential, ±0.1 kcal/mol)

## CC(=O)N/C=C/[C@H](C=O)C(F)(F)F

conformer: shape | energy above the lowest (kcal/mol)
1: C1-C2-N4-C5 177°; C2-N4-C5-C6 -178°; C5-C6-C7-C8 -127°; C6-C7-C8-O9 3°; C6-C7-C10-F11 61° | 0.00
2: C1-C2-N4-C5 -179°; C2-N4-C5-C6 -178°; C5-C6-C7-C8 -127°; C6-C7-C8-O9 5°; C6-C7-C10-F11 -179° | 0.00
3: C1-C2-N4-C5 -178°; C2-N4-C5-C6 178°; C5-C6-C7-C8 -114°; C6-C7-C8-O9 112°; C6-C7-C10-F11 -63° | 0.33
4: C1-C2-N4-C5 -176°; C2-N4-C5-C6 -3°; C5-C6-C7-C8 -110°; C6-C7-C8-O9 111°; C6-C7-C10-F11 58° | 1.36
5: C1-C2-N4-C5 177°; C2-N4-C5-C6 -178°; C5-C6-C7-C8 -22°; C6-C7-C8-O9 107°; C6-C7-C10-F11 -60° | 1.39

## OCCc1ccnc(C(F)(F)F)c1

1: H14-O1-C2-C3 -69°; O1-C2-C3-C4 64°; C2-C3-C4-C5 -91°; N7-C8-C9-F10 179° | 0.00
2: H14-O1-C2-C3 -171°; O1-C2-C3-C4 67°; C2-C3-C4-C5 -85°; N7-C8-C9-F10 64° | 0.33

## COCN(C)C(=O)CC(C)C

1: C1-O2-C3-N4 68°; O2-C3-N4-C5 63°; C3-N4-C6-O7 -8°; N4-C6-C8-C9 -173°; C6-C8-C9-C10 -167° | 0.00
2: C1-O2-C3-N4 -71°; O2-C3-N4-C5 -71°; C3-N4-C6-O7 -3°; N4-C6-C8-C9 -166°; C6-C8-C9-C10 -169° | 0.06
3: C1-O2-C3-N4 -69°; O2-C3-N4-C5 -70°; C3-N4-C6-O7 174°; N4-C6-C8-C9 -163°; C6-C8-C9-C10 69° | 0.56
4: C1-O2-C3-N4 70°; O2-C3-N4-C5 65°; C3-N4-C6-O7 -4°; N4-C6-C8-C9 -81°; C6-C8-C9-C10 -64° | 0.62
5: C1-O2-C3-N4 -68°; O2-C3-N4-C5 -60°; C3-N4-C6-O7 -166°; N4-C6-C8-C9 72°; C6-C8-C9-C10 56° | 0.67